## Calculated geometry and vibrations (isolated molecules, Å, at the energy minimum)

### C1CSC[C@H](SC[C@]23CCNC[C@@H]2CCCS3)C1, C14H25NS3

Frequencies (harmonic, cm-1): 20, 28, 50, 59, 102, 125, 141, 146, 165, 199, 248, 250, 290, 296, 309, 327, 351, 359, 364, 372, 411, 433, 449, 452, 491, 521, 544, 568, 667, 688, 697, 702, 763, 785, 801, 822, 838, 845, 852, 857, 885, 888, 914, 920, 956, 962, 973, 986, 1004, 1026, 1045, 1056, 1061, 1066, 1105, 1111, 1128, 1131, 1142, 1154, 1160, 1180, 1190, 1209, 1212, 1216, 1235, 1250, 1264, 1269, 1276, 1294, 1297, 1309, 1317, 1320, 1327, 1354, 1357, 1366, 1369, 1383, 1388, 1391, 1399, 1427, 1468, 1473, 1480, 1485, 1488, 1488, 1490, 1497, 1504, 1510, 1511, 1523, 2935, 2948, 3023, 3028, 3032, 3038, 3039, 3044, 3047, 3049, 3053, 3055, 3056, 3062, 3071, 3080, 3084, 3086, 3090, 3102, 3103, 3110, 3112, 3116, 3537
Zero-point energy: 996 kJ/mol
Entropy at 298.15 K (vibrations below 60 cm^-1 counted as 60): 571.1 J/(mol K)
Rotational constants (GHz): 0.530, 0.173, 0.163

43
C1CSC[C@H](SC[C@]23CCNC[C@@H]2CCCS3)C1 C14H25NS3
C -2.4726 -0.5040 3.8829
C -1.4849 -0.4855 5.0503
S 0.2376 -0.7572 4.5171
C 0.0513 -0.2386 2.7973
C -0.8825 -1.1725 2.0256
S -1.4851 -0.3773 0.5035
C 0.1112 -0.0419 -0.2893
C -0.0131 0.1363 -1.8088
C -0.3896 -1.1804 -2.4976
C 0.7454 -2.1928 -2.4359
N 1.9459 -1.6220 -3.0352
C 2.3878 -0.4207 -2.3382
C 1.3042 0.6479 -2.4310
C 1.7763 1.9893 -1.8763
C 0.7615 3.1114 -2.0818
C -0.6037 2.8037 -1.4820
S -1.3451 1.3199 -2.1983
C -2.1164 -1.5704 2.8549
H -2.4997 0.4721 3.3963
H -3.4723 -0.6804 4.2814
H -1.5478 0.4539 5.5969
H -1.7071 -1.2967 5.7427
H -0.3158 0.7876 2.7609
H 1.0532 -0.2460 2.3713
H -0.3311 -2.0717 1.7440
H 0.5514 0.8435 0.1632
H 0.7694 -0.8832 -0.0667
H -0.6071 -0.9668 -3.5458
H -1.2880 -1.5938 -2.0385
H 0.9064 -2.5126 -1.3957
H 0.4646 -3.0801 -3.0024
H 2.6870 -2.3091 -3.0431
H 3.2916 -0.0517 -2.8249
H 2.6401 -0.6072 -1.2821
H 1.0910 0.7803 -3.4962
H 2.0218 1.9004 -0.8147
H 2.7081 2.2582 -2.3794
H 1.1451 4.0340 -1.6401
H 0.6378 3.2890 -3.1521
H -1.3097 3.6061 -1.6922
H -0.5510 2.6923 -0.3971
H -2.9583 -1.7544 2.1860
H -1.9079 -2.5088 3.3711

### C1CSC[C@H](SC[C@@]23CCNC[C@H]2CCCS3)C1, C14H25NS3

Frequencies (harmonic, cm-1): 24, 34, 42, 83, 127, 132, 155, 163, 197, 217, 242, 265, 277, 295, 307, 331, 345, 352, 356, 361, 396, 418, 436, 458, 477, 500, 527, 585, 645, 688, 693, 742, 770, 782, 785, 808, 836, 839, 841, 847, 872, 882, 899, 924, 947, 956, 969, 970, 1004, 1017, 1039, 1060, 1064, 1075, 1097, 1102, 1108, 1129, 1136, 1147, 1175, 1186, 1188, 1208, 1217, 1227, 1247, 1254, 1266, 1281, 1286, 1295, 1309, 1311, 1324, 1329, 1340, 1362, 1364, 1368, 1381, 1385, 1388, 1392, 1395, 1402, 1454, 1463, 1470, 1479, 1482, 1485, 1486, 1492, 1497, 1500, 1506, 1508, 2994, 3014, 3022, 3027, 3028, 3030, 3031, 3031, 3036, 3038, 3041, 3061, 3072, 3077, 3078, 3079, 3081, 3086, 3089, 3094, 3100, 3103, 3108, 3121, 3506
Zero-point energy: 995 kJ/mol
Entropy at 298.15 K (vibrations below 60 cm^-1 counted as 60): 563.4 J/(mol K)
Rotational constants (GHz): 0.586, 0.193, 0.169

43
C1CSC[C@H](SC[C@@]23CCNC[C@H]2CCCS3)C1 C14H25NS3
C -4.2459 -1.3370 1.3176
C -5.0872 -0.3173 0.5658
S -4.1324 1.1383 0.0827
C -2.8391 0.2662 -0.8326
C -2.1293 -0.7590 0.0391
S -0.7660 -1.5636 -0.8569
C 0.4649 -0.2400 -0.9614
C 1.5488 -0.2132 0.1310
C 2.2441 -1.5697 0.2699
C 3.0616 -1.9066 -0.9764
N 4.0434 -0.8866 -1.3340
C 3.4492 0.4419 -1.4159
C 2.6319 0.8430 -0.1836
C 2.0926 2.2656 -0.2963
C 1.4566 2.7578 1.0006
C 0.3119 1.8734 1.4748
S 0.8220 0.1619 1.7634
C -3.0790 -1.8658 0.4870
H -3.8646 -0.8805 2.2330
H -4.8821 -2.1755 1.6099
H -5.9027 0.0527 1.1852
H -5.5224 -0.7633 -0.3312
H -2.1552 1.0385 -1.1839
H -3.2709 -0.2213 -1.7090
H -1.7037 -0.2729 0.9169
H -0.0669 0.7085 -1.0012
H 0.9322 -0.3640 -1.9375
H 1.5033 -2.3470 0.4637
H 2.9125 -1.5232 1.1342
H 3.5878 -2.8486 -0.8263
H 2.4005 -2.0540 -1.8338
H 4.7704 -0.8742 -0.6285
H 4.2515 1.1674 -1.5597
H 2.8297 0.4850 -2.3159
H 3.3165 0.8184 0.6732
H 2.9189 2.9290 -0.5628
H 1.3722 2.3350 -1.1166
H 2.2191 2.7908 1.7817
H 1.0841 3.7758 0.8649
H -0.0750 2.2188 2.4329
H -0.5210 1.8976 0.7678
H -3.4640 -2.3826 -0.3986
H -2.5181 -2.5993 1.0670

### C=CC/C=C\[C@H](O)CC#N, C8H11NO

Frequencies (harmonic, cm-1): 40, 62, 71, 94, 143, 194, 197, 294, 317, 364, 375, 396, 459, 491, 566, 596, 658, 778, 869, 908, 937, 952, 957, 995, 1014, 1033, 1046, 1081, 1106, 1150, 1207, 1252, 1272, 1285, 1305, 1325, 1330, 1362, 1409, 1448, 1457, 1479, 1486, 1689, 1710, 2301, 3038, 3051, 3072, 3094, 3125, 3140, 3141, 3161, 3165, 3236, 3839
Zero-point energy: 458 kJ/mol
Entropy at 298.15 K (vibrations below 60 cm^-1 counted as 60): 439.2 J/(mol K)
Rotational constants (GHz): 1.876, 0.826, 0.617

21
C=CC/C=C\[C@H](O)CC#N C8H11NO
C 2.7323 2.1832 0.7997
C 1.5950 1.6054 0.4179
C 0.9711 0.4404 1.1352
C 0.9853 -0.7871 0.2699
C -0.0619 -1.4343 -0.2495
C -1.5077 -1.1032 -0.0547
O -2.2612 -2.2670 0.2636
C -2.1492 -0.5776 -1.3397
C -1.5869 0.7162 -1.7167
N -1.1232 1.7417 -1.9796
H 3.1518 3.0136 0.2509
H 3.2695 1.8416 1.6753
H 1.0723 1.9596 -0.4633
H 1.5384 0.2422 2.0472
H -0.0464 0.6978 1.4295
H 1.9746 -1.1532 0.0186
H 0.1145 -2.2926 -0.8900
H -1.6337 -0.3501 0.7255
H -1.8227 -2.7103 0.9931
H -1.9895 -1.2923 -2.1464
H -3.2224 -0.4740 -1.1866